## Isomers, calculated (isolated molecules, 298.15 K)

### C10H13N3O (±0.2 kcal/mol)

isomer: ΔH relative to the lowest isomer listed (kcal/mol)
- CC(=O)N[N@]1C[C@H]1c1ccc(N)cc1: 0.0
- CC(=O)N[N@]1C[C@@H]1c1ccc(N)cc1: 0.9

### C10H20ClN6OP (±0.3 kcal/mol)

- CC(C)(C)[C@H](N)[P@@](c1ncn[nH]1)[C@H](C(N)=O)[C@H](N)Cl: 0.0
- CC(C)(C)[C@H](N)[P@@](c1ncn[nH]1)[C@H](C(N)=O)[C@@H](N)Cl: 3.3
- CC(C)(C)[C@H](N)[P@](c1ncn[nH]1)[C@H](C(N)=O)[C@H](N)Cl: 3.3
- CC(C)(C)[C@H](N)[P@](c1ncn[nH]1)[C@H](C(N)=O)[C@@H](N)Cl: 6.5

### C8H15NS (±0.2 kcal/mol)

- C[C@H]1SN[C@H]2CCCC[C@H]12: 0.0
- C[C@H]1SN[C@@H]2CCCC[C@@H]21: 0.4
- C[C@H]1SN[C@@H]2CCCC[C@H]21: 0.7
- C[C@H]1SN[C@H]2CCCC[C@@H]12: 4.1

### C17H24O (±0.3 kcal/mol)

- C[C@H](c1ccccc1)[C@H]1CCC[C@H]2CCOC[C@@H]21: 0.0
- C[C@H](c1ccccc1)[C@@H]1CCC[C@H]2CCOC[C@H]21: 1.5
- C[C@H](c1ccccc1)[C@H]1CCC[C@@H]2CCOC[C@@H]21: 2.0
- C[C@H](c1ccccc1)[C@H]1CCC[C@@H]2CCOC[C@H]21: 8.2

### C8H14O2 (±0.2 kcal/mol)

- CC(C)[C@H]1C[C@@H](C)OC1=O: 0.0
- CC(C)[C@H]1C[C@H](C)OC1=O: 0.7

### C9H16O2 (±0.5 kcal/mol)

- C[C@H]1CC[C@H](C(=O)O)[C@@H](C)C1: 0.0
- CC(C)[C@H]1CC[C@@H](C(=O)O)C1: 6.6
- CC(=O)O[C@H]1CCCC[C@@H]1C: 6.9
- CC(=O)CCC(=O)C(C)(C)C: 19.4
- CC(C)(C)[C@H]1C[C@@H]1CC(=O)O: 25.1
- CC[C@H]1CCC[C@@H](C(C)=O)O1: 26.2
- C=C[C@H](OC(C)=O)C(C)(C)C: 26.4
- O=C[C@H](O)C1CCCCCC1: 33.8
- CC(C)(C)C(CC=O)CC=O: 36.6
- CC(C)CC(=O)[C@H](O)C1CC1: 44.4
- COCC(=O)/C=C/CC(C)C: 52.0
- C=C[C@H](CCO)O/C=C\CC: 64.4

### C5H11OP (±0.17 kcal/mol)

- CC[P@H]C[C@@H]1CO1: 0.0
- CC[P@H]C[C@H]1CO1: 0.2

### C14H11N (±0.7 kcal/mol)

- N#CCc1ccc(-c2ccccc2)cc1: 0.0
- N#Cc1ccc(Cc2ccccc2)cc1: 0.5
- N#Cc1cccc(Cc2ccccc2)c1: 0.7
- C#Cc1ccc(-c2ccc(N)cc2)cc1: 29.5
- C#CCc1ccc(-c2ccncc2)cc1: 39.4
- C#CCc1cccc(-c2ccncc2)c1: 39.5